Computed enthalpies of homolysis (gas phase, 298.15 K, ±0.5 kcal/mol)

**NCc1nocc1F**

| bond | radicals formed | enthalpy of homolysis (kcal/mol) |
| --- | --- | --- |
| C-N | amino radical ([NH2]) + [CH2]c1nocc1F | 76.2 |
| C-C | [CH2]N + Fc1[c]noc1 | 103.3 |
| C-F | NCc1[c]con1 + fluorine atom ([F]) | 126.2 |
| N-H | [NH]Cc1nocc1F + hydrogen atom ([H]) | 101.5 |
| C-H | N[CH]c1nocc1F + hydrogen atom ([H]) | 80.1 |
| C-H | NCc1no[c]c1F + hydrogen atom ([H]) | 120.0 |

**Cc1ccc(CO)nc1**

| bond | radicals formed | enthalpy of homolysis (kcal/mol) |
| --- | --- | --- |
| C-C | methyl radical ([CH3]) + OCc1cc[c]cn1 | 104.8 |
| C-C | Cc1cc[c]nc1 + [CH2]O | 98.0 |
| C-O | [CH2]c1ccc(C)cn1 + hydroxyl radical ([OH]) | 84.6 |
| C-H | [CH2]c1ccc(CO)nc1 + hydrogen atom ([H]) | 90.1 |
| C-H | Cc1[c]cc(CO)nc1 + hydrogen atom ([H]) | 112.0 |
| C-H | Cc1c[c]c(CO)nc1 + hydrogen atom ([H]) | 113.0 |
| C-H | Cc1ccc([CH]O)nc1 + hydrogen atom ([H]) | 79.8 |
| O-H | Cc1ccc(C[O])nc1 + hydrogen atom ([H]) | 106.5 |
| C-H | Cc1[c]nc(CO)cc1 + hydrogen atom ([H]) | 108.2 |

**Cc1ncnn1C(=O)O**

| bond | radicals formed | enthalpy of homolysis (kcal/mol) |
| --- | --- | --- |
| C-C | methyl radical ([CH3]) + O=C(O)n1[c]ncn1 | 115.6 |
| C-N | CC1=NC=N[N]1 + O=[C]O | 98.4 |
| C-O | Cc1ncnn1[C]=O + hydroxyl radical ([OH]) | 113.3 |
| C-H | [CH2]c1ncnn1C(=O)O + hydrogen atom ([H]) | 92.7 |
| C-H | Cc1n[c]nn1C(=O)O + hydrogen atom ([H]) | 119.0 |
| O-H | Cc1ncnn1C([O])=O + hydrogen atom ([H]) | 114.4 |

**C=CC=C(C=O)C(=O)O**

| bond | radicals formed | enthalpy of homolysis (kcal/mol) |
| --- | --- | --- |
| C-C | vinyl radical ([CH]=C) + [CH]=C(C=O)C(=O)O | 119.5 |
| C-C | C=CC=[C]C(=O)O + formyl radical ([CH]=O) | 98.2 |
| C-C | C=CC=[C]C=O + O=[C]O | 105.7 |
| C-O | C=CC=C([C]=O)C=O + hydroxyl radical ([OH]) | 109.7 |
| C-H | [CH]=CC=C(C=O)C(=O)O + hydrogen atom ([H]) | 112.9 |
| C-H | C=[C]C=C(C=O)C(=O)O + hydrogen atom ([H]) | 96.5 |
| C-H | C=C[C]=C(C=O)C(=O)O + hydrogen atom ([H]) | 104.1 |
| C-H | C=CC=C([C]=O)C(=O)O + hydrogen atom ([H]) | 83.6 |
| O-H | C=CC=C(C=O)C([O])=O + hydrogen atom ([H]) | 112.2 |

**COCO**

| bond | radicals formed | enthalpy of homolysis (kcal/mol) |
| --- | --- | --- |
| C-O | methyl radical ([CH3]) + [O]CO | 82.8 |
| C-O | methoxy radical (C[O]) + [CH2]O | 89.3 |
| C-O | [CH2]OC + hydroxyl radical ([OH]) | 97.7 |
| C-H | [CH2]OCO + hydrogen atom ([H]) | 97.1 |
| C-H | CO[CH]O + hydrogen atom ([H]) | 96.2 |
| O-H | COC[O] + hydrogen atom ([H]) | 105.0 |

**O=C(CO)N=CC1CO1**

| bond | radicals formed | enthalpy of homolysis (kcal/mol) |
| --- | --- | --- |
| C-C | O=[C]N=CC1CO1 + [CH2]O | 70.3 |
| C-O | [CH2]C(=O)N=CC1CO1 + hydroxyl radical ([OH]) | 89.9 |
| C-N | O=[C]CO + [N]=CC1CO1 | 79.8 |
| C-C | [CH]=NC(=O)CO + [CH]1CO1 | 98.2 |
| C-H | O=C([CH]O)N=CC1CO1 + hydrogen atom ([H]) | 80.8 |
| O-H | [O]CC(=O)N=CC1CO1 + hydrogen atom ([H]) | 108.8 |
| C-H | O=C(CO)N=[C]C1CO1 + hydrogen atom ([H]) | 100.3 |
| C-H | O=C(CO)N=C[C]1CO1 + hydrogen atom ([H]) | 92.6 |
| C-H | O=C(CO)N=CC1[CH]O1 + hydrogen atom ([H]) | 104.3 |

**BrCNCBr**

| bond | radicals formed | enthalpy of homolysis (kcal/mol) |
| --- | --- | --- |
| C-Br | bromine atom ([Br]) + [CH2]NCBr | 64.0 |
| C-N | [CH2]Br + [NH]CBr | 86.8 |
| C-H | Br[CH]NCBr + hydrogen atom ([H]) | 94.6 |
| N-H | BrC[N]CBr + hydrogen atom ([H]) | 99.6 |

**COCCCl**

| bond | radicals formed | enthalpy of homolysis (kcal/mol) |
| --- | --- | --- |
| C-O | methyl radical ([CH3]) + [O]CCCl | 83.8 |
| C-O | methoxy radical (C[O]) + [CH2]CCl | 84.8 |
| C-C | [CH2]OC + [CH2]Cl | 85.0 |
| C-Cl | [CH2]COC + chlorine atom ([Cl]) | 84.8 |
| C-H | [CH2]OCCCl + hydrogen atom ([H]) | 96.7 |
| C-H | CO[CH]CCl + hydrogen atom ([H]) | 92.7 |
| C-H | COC[CH]Cl + hydrogen atom ([H]) | 98.5 |